# Calculated reaction enthalpies from bond strengths (isolated molecules, 298.15 K, bond dissociation enthalpies in kcal/mol, ±0.6 kcal/mol)

CSCOc1cccc(C(C)(C)C)c1 + hydrogen bromide, Br -> CSCOc1cccc(Br)c1 + isobutane, CC(C)C: ΔH 6.9 kcal/mol
  broken: C-C in CSCOc1cccc(C(C)(C)C)c1 98.5, Br-H in hydrogen bromide, Br 87.2
  formed: C-Br in CSCOc1cccc(Br)c1 82.0, C-H in isobutane, CC(C)C 96.8

CSCOc1cccc(C2CC2)c1 + hydrogen chloride, Cl -> CSCOc1cccc(C2CC2)c1Cl + hydrogen, [H][H]: ΔH 17.4 kcal/mol
  broken: C-H in CSCOc1cccc(C2CC2)c1 112.1, Cl-H in hydrogen chloride, Cl 103.0
  formed: C-Cl in CSCOc1cccc(C2CC2)c1Cl 93.6, H-H in hydrogen, [H][H] 104.1